## Bond lengths and angles (calculated, gas phase, atoms numbered as in the SMILES, hydrogens last)

### CCc1cc2ccc(C(F)(F)F)cc2o1

bond: length (Å)
C1-C2: 1.521
C2-C3: 1.484
C3:C4: 1.355
C4:C5: 1.439
C5:C6: 1.397
C6:C7: 1.385
C7:C8: 1.402
C8-C9: 1.498
C9-F10: 1.339
C9-F11: 1.343
C9-F12: 1.337
C8:C13: 1.389
C13:C14: 1.383
C14:O15: 1.362
O15:C3: 1.374
C14:C5: 1.397
C1-H16: 1.088
C1-H17: 1.089
C1-H18: 1.089
C2-H19: 1.092
C2-H20: 1.092
C4-H21: 1.075
C6-H22: 1.080
C7-H23: 1.080
C13-H24: 1.079

angle: value (degrees)
C1-C2-C3: 112.5
C2-C3-C4: 132.9
C2-C3-O15: 115.5
C4-C3-O15: 111.6
C3-C4-C5: 106.3
C4-C5-C6: 135.7
C4-C5-C14: 105.3
C6-C5-C14: 119.0
C5-C6-C7: 118.4
C6-C7-C8: 120.9
C7-C8-C9: 118.4
C7-C8-C13: 121.9
C9-C8-C13: 119.7
C8-C9-F10: 111.9

### NCOC(=O)c1cccc(C(=O)O)c1

bond: length (Å)
N1-C2: 1.413
C2-O3: 1.462
O3-C4: 1.337
C4=O5: 1.208
C4-C6: 1.490
C6:C7: 1.395
C7:C8: 1.388
C8:C9: 1.391
C9:C10: 1.394
C10-C11: 1.484
C11=O12: 1.205
C11-O13: 1.349
C10:C14: 1.393
C14:C6: 1.390
N1-H15: 1.009
N1-H16: 1.009
C2-H17: 1.086
C2-H18: 1.086
C7-H19: 1.081
C8-H20: 1.080
C9-H21: 1.079
O13-H22: 0.965
C14-H23: 1.079

angle: value (degrees)
N1-C2-O3: 110.6
C2-O3-C4: 114.8
O3-C4-O5: 123.7
O3-C4-C6: 112.6
O5-C4-C6: 123.7
C4-C6-C7: 118.0
C4-C6-C14: 121.9
C7-C6-C14: 120.1
C6-C7-C8: 120.1
C7-C8-C9: 120.1
C8-C9-C10: 119.7
C9-C10-C11: 122.0
C9-C10-C14: 120.3
C11-C10-C14: 117.7

### COc1ccc(F)o1

bond: length (Å)
C1-O2: 1.420
O2-C3: 1.332
C3:C4: 1.354
C4:C5: 1.450
C5:C6: 1.342
C6-F7: 1.312
C6:O8: 1.352
O8:C3: 1.359
C1-H9: 1.083
C1-H10: 1.090
C1-H11: 1.090
C4-H12: 1.074
C5-H13: 1.073

angle: value (degrees)
C1-O2-C3: 113.0
O2-C3-C4: 135.4
O2-C3-O8: 112.8
C4-C3-O8: 111.7
C3-C4-C5: 105.5
C4-C5-C6: 104.7
C5-C6-F7: 132.8
C5-C6-O8: 113.1
F7-C6-O8: 114.1
C6-O8-C3: 105.0